Conformers of CC(=O)n1ccc(OC[C@@H]2CCCCN2)n1, computed (gas phase, atoms numbered as in the SMILES, hydrogens last, ±0.4 kJ/mol):

| conformer | shape | ΔE (kJ/mol) |
| --- | --- | --- |
| 1 | C1-C2-N4-C5 180°; C6-C7-O8-C9 180°; C7-O8-C9-C10 -80°; O8-C9-C10-C11 -55°; C9 on C10 equatorial | 0.0 |
| 2 | C1-C2-N4-C5 180°; C6-C7-O8-C9 175°; C7-O8-C9-C10 -94°; O8-C9-C10-C11 -178°; C9 on C10 equatorial | 2.6 |
| 3 | C1-C2-N4-C5 -180°; C6-C7-O8-C9 -26°; C7-O8-C9-C10 110°; O8-C9-C10-C11 62°; C9 on C10 equatorial | 10.5 |
| 4 | C1-C2-N4-C5 -180°; C6-C7-O8-C9 -6°; C7-O8-C9-C10 -79°; O8-C9-C10-C11 -58°; C9 on C10 equatorial | 10.8 |
| 5 | C1-C2-N4-C5 -179°; C6-C7-O8-C9 -180°; C7-O8-C9-C10 179°; O8-C9-C10-C11 -175° | 15.4 |